Reaction energies (calculated, isolated molecules, 298.15 K, ±1.7 kJ/mol):

| reaction | type | heat of reaction (kJ/mol) | ΔG (kJ/mol) |
| --- | --- | --- | --- |
| N#CC=N + C (methane) = C=N + CC#N (acetonitrile) | exchange of groups with methane | 0.3 | -3.4 |
| N#CC=N + O (water) = N=CC(N)=O | addition of water to the C≡N bond | -100.3 | -53.5 |
| N#CC=N + C (methane) = C#N (hydrogen cyanide) + CC=N | exchange of groups with methane | 11.0 | 9.1 |
| N#CC=N + [H][H] (hydrogen) = N#CCN | hydrogenation of the C=N bond | -116.5 | -80.9 |